Geometry of C=CCC1=C[C@H](c2ccc(C(F)(F)F)cc2)C1, C14H13F3, computed (isolated molecules, Å, at the energy minimum):

30
C=CCC1=C[C@H](c2ccc(C(F)(F)F)cc2)C1 C14H13F3
C -1.7476 -0.5129 -3.4261
C -0.1506 -1.2023 2.2462
H -0.0571 2.5020 -1.6598
C 0.2823 0.4304 -2.3774
F 1.3461 -1.2393 5.4685
C 1.3805 0.4009 3.1924
C -0.3798 0.0620 -3.6611
C -0.0885 1.4623 -1.3318
C 0.9617 0.3969 0.8069
H -1.0212 1.2794 -0.7988
C 0.5008 -0.6630 3.3507
C 1.6056 0.9240 1.9252
H -3.8414 -0.3983 -3.6306
H 2.1140 -0.7520 -1.9069
H 2.2928 1.7507 1.8027
F -0.2783 -2.4294 4.6998
C -2.8814 0.0526 -3.8356
H 1.8894 0.8134 4.0521
C 0.2329 -1.1942 4.7253
H -2.8752 0.9809 -4.3918
H -0.4686 0.9474 -4.2954
C 1.3664 0.0053 -1.7118
H -1.7852 -1.4416 -2.8668
C 1.1914 0.9767 -0.5582
C 0.0848 -0.6750 0.9849
F -0.6417 -0.4258 5.3940
H -0.4131 -1.1013 0.1233
H -0.8291 -2.0329 2.3730
H 0.2460 -0.6622 -4.1870
H 1.9641 1.7451 -0.5058

Rotational constants (GHz): 1.105, 0.180, 0.166